Reaction enthalpies from bond strengths (calculated, gas phase, 298.15 K, bond dissociation enthalpies in kJ/mol, ±2 kJ/mol)

ONC1CCCCN1 + hydrogen fluoride, F → ONC1CCC(F)CN1 + hydrogen, [H][H]
Broken: C-H in ONC1CCCCN1 421.0, F-H in hydrogen fluoride, F 570.3
Formed: C-F in ONC1CCC(F)CN1 485.2, H-H in hydrogen, [H][H] 435.4
ΔH = 991.3 - 920.6 = 70.7 kJ/mol

ONC1CCCCS1 + methane, C → CC1CCCCS1 + hydroxylamine, NO
Broken: C-N in ONC1CCCCS1 264.3, C-H in methane, C 438.0
Formed: C-C in CC1CCCCS1 350.5, N-H in hydroxylamine, NO 354.8
ΔH = 702.3 - 705.3 = -3.0 kJ/mol

ONC1CCCNC1 + hydrogen, [H][H] → NC1CCCNC1 + water, O
Broken: N-O in ONC1CCCNC1 263.6, H-H in hydrogen, [H][H] 435.4
Formed: N-H in NC1CCCNC1 419.7, O-H in water, O 496.4
ΔH = 699.0 - 916.1 = -217.1 kJ/mol

ONC1CCOC1 + methane, C → CC1CCOC1 + hydroxylamine, NO
Broken: C-N in ONC1CCOC1 293.2, C-H in methane, C 438.0
Formed: C-C in CC1CCOC1 366.8, N-H in hydroxylamine, NO 354.8
ΔH = 731.2 - 721.6 = 9.6 kJ/mol